Calculated positions (Å), relaxed positions (Å), forces (eV/Å, ±0.009) and work on the way back, half of force times distance (eV), distorted molecules. Atoms in the order of the SMILES, hydrogens last

# O=C(O)C/N=C/C=C\Cc1ccccc1

{"atoms": ["O", "C", "O", "C", "N", "C", "C", "C", "C", "C", "C", "C", "C", "C", "C", "H", "H", "H", "H", "H", "H", "H", "H", "H", "H", "H", "H", "H"],
 "positions": [[-3.306, 3.175, -3.701], [-3.142, 2.024, -3.321], [-4.284, 1.38, -2.815], [-1.843, 1.302, -3.355], [-1.987, 0.063, -2.545], [-0.968, -0.236, -1.759], [-1.033, -1.481, -0.971], [0.121, -1.797, -0.175], [1.424, -1.052, -0.109], [1.622, -0.634, 1.378], [2.671, -1.116, 2.127], [2.852, -0.637, 3.419], [1.981, 0.287, 4.015], [0.933, 0.817, 3.212], [0.751, 0.336, 1.886], [-3.89, 0.55, -2.469], [-1.03, 1.961, -3.108], [-1.725, 1.023, -4.345], [-0.007, 0.426, -1.89], [-1.9, -1.951, -0.93], [-0.197, -2.696, 0.434], [2.133, -1.885, -0.229], [1.529, -0.3, -0.775], [3.354, -1.783, 1.784], [3.737, -0.998, 4.005], [2.188, 0.712, 5.006], [0.24, 1.484, 3.654], [-0.093, 0.695, 1.37]],
 "relaxed_positions": [[-3.299, 3.199, -3.709], [-3.2, 2.079, -3.295], [-4.235, 1.4, -2.787], [-1.892, 1.3, -3.337], [-1.975, 0.112, -2.514], [-0.955, -0.196, -1.812], [-0.969, -1.368, -0.952], [0.05, -1.772, -0.179], [1.392, -1.124, -0.025], [1.608, -0.624, 1.386], [2.682, -1.075, 2.149], [2.878, -0.604, 3.445], [2.0, 0.324, 3.989], [0.921, 0.777, 3.234], [0.726, 0.303, 1.944], [-3.887, 0.536, -2.506], [-1.079, 1.976, -3.063], [-1.749, 1.002, -4.378], [-0.054, 0.421, -1.842], [-1.893, -1.932, -0.959], [-0.103, -2.655, 0.432], [2.166, -1.858, -0.259], [1.517, -0.301, -0.727], [3.37, -1.795, 1.728], [3.716, -0.962, 4.025], [2.151, 0.692, 4.994], [0.232, 1.497, 3.652], [-0.12, 0.649, 1.364]],
 "forces": [[0.951, -1.721, 0.242], [-3.385, 2.845, 0.23], [2.763, -0.279, -0.404], [-0.902, -1.223, 2.003], [1.978, 0.537, 1.141], [-0.688, 0.525, -2.372], [7.776, 3.781, 1.361], [-5.075, -0.385, -1.782], [-0.526, -4.413, 4.08], [-0.747, 0.893, -1.901], [-1.501, 1.991, 1.667], [0.784, -0.099, 1.469], [-0.084, 0.664, -1.134], [1.038, -1.79, -0.381], [1.106, -0.052, 2.487], [-0.56, 0.025, -0.092], [0.285, 0.273, 0.437], [0.346, -0.706, -2.115], [-1.666, -1.38, 0.764], [-3.576, -2.287, 0.2], [1.62, 0.998, -0.239], [0.385, 0.658, -0.543], [0.374, 2.196, -1.995], [1.707, -1.882, -1.296], [-0.975, 0.323, -0.589], [-0.218, -0.443, -0.461], [-0.503, 0.692, 0.136], [-0.706, 0.258, -0.912]],
 "work": [[-0.018], [0.179], [0.059], [0.041], [0.043], [0.069], [0.475], [0.179], [0.339], [0.002], [0.051], [0.028], [0.026], [0.025], [0.059], [0.001], [0.005], [0.038], [0.061], [-0.037], [0.097], [0.023], [-0.051], [0.061], [0.01], [0.011], [0.006], [0.006]]}

Sum of the work: 1.790 eV. Energy above the relaxed shape: 1.779 eV

# C[Si](C)(C)/C(=C/CF)C1CC1

{"atoms": ["C", "Si", "C", "C", "C", "C", "C", "F", "C", "C", "C", "H", "H", "H", "H", "H", "H", "H", "H", "H", "H", "H", "H", "H", "H", "H", "H", "H"],
 "positions": [[1.163, 1.017, -2.379], [1.155, 0.569, -0.614], [1.531, 2.11, 0.39], [2.456, -0.762, -0.325], [-0.613, 0.062, -0.125], [-1.497, -0.153, -0.961], [-2.955, -0.382, -0.677], [-3.271, -1.744, -1.065], [-0.847, -0.149, 1.405], [-1.558, -1.324, 2.01], [-0.056, -1.268, 2.152], [0.384, 1.824, -2.687], [2.032, 1.401, -2.78], [0.93, 0.169, -3.03], [2.539, 2.43, 0.123], [0.897, 2.924, 0.153], [1.542, 1.964, 1.391], [2.599, -0.867, 0.784], [3.392, -0.383, -0.576], [2.164, -1.534, -0.837], [-1.347, 0.036, -2.027], [-3.222, -0.347, 0.428], [-3.627, 0.116, -1.218], [-0.855, 0.743, 1.908], [-2.228, -1.181, 2.913], [-1.928, -1.983, 1.255], [0.583, -1.957, 1.535], [0.403, -0.966, 3.101]],
 "relaxed_positions": [[1.127, 1.01, -2.44], [1.145, 0.598, -0.619], [1.572, 2.117, 0.384], [2.439, -0.715, -0.303], [-0.563, 0.027, -0.076], [-1.537, -0.142, -0.987], [-2.967, -0.46, -0.698], [-3.253, -1.777, -1.072], [-0.777, -0.152, 1.395], [-1.535, -1.316, 1.973], [-0.043, -1.251, 2.126], [0.384, 1.773, -2.675], [2.104, 1.39, -2.745], [0.913, 0.131, -3.048], [2.562, 2.492, 0.117], [0.852, 2.92, 0.217], [1.58, 1.889, 1.45], [2.564, -0.908, 0.762], [3.402, -0.388, -0.699], [2.18, -1.656, -0.79], [-1.301, -0.025, -2.04], [-3.206, -0.356, 0.355], [-3.627, 0.181, -1.285], [-0.852, 0.776, 1.949], [-2.147, -1.141, 2.844], [-1.923, -2.049, 1.28], [0.537, -1.937, 1.526], [0.368, -1.03, 3.1]],
 "forces": [[-3.271, 0.637, -1.41], [-0.241, 0.445, 1.049], [1.028, -0.398, -2.9], [-0.17, 4.832, 4.586], [5.641, 0.139, 6.38], [-6.393, -0.081, -5.507], [1.718, -3.919, 3.384], [0.318, 0.54, 0.269], [1.265, -1.932, -1.748], [-0.428, 0.527, 0.963], [0.391, 0.216, -0.845], [0.998, -1.316, 0.823], [2.283, 0.792, -0.431], [-0.104, -0.116, 0.16], [0.16, 0.061, -0.071], [-0.821, 0.726, -0.259], [-0.142, -0.553, 3.206], [-0.632, -0.634, -0.946], [1.614, 0.55, -1.176], [-1.113, -4.827, -2.449], [0.274, -0.29, 0.111], [0.48, 0.231, -1.471], [-2.135, 2.62, -2.127], [-0.134, 2.003, 1.348], [0.985, -0.166, -1.27], [-0.231, -0.601, 0.001], [-0.947, 0.775, 0.702], [-0.39, -0.261, -0.374]],
 "work": [[0.1], [0.005], [0.028], [0.165], [0.295], [0.199], [0.107], [-0.007], [0.056], [-0.021], [0.015], [0.038], [0.07], [0.002], [0.004], [0.009], [0.113], [0.034], [0.079], [0.228], [0.014], [0.056], [0.156], [0.06], [0.08], [0.019], [0.026], [0.015]]}

Sum of the work: 1.949 eV. Energy above the relaxed shape: 1.894 eV

# O=C(COC(F)(F)F)NCOC(F)(F)F

{"atoms": ["O", "C", "C", "O", "C", "F", "F", "F", "N", "C", "O", "C", "F", "F", "F", "H", "H", "H", "H", "H"],
 "positions": [[1.516, -1.923, 0.452], [0.808, -0.954, 0.626], [1.217, 0.097, 1.63], [0.232, 1.129, 1.631], [0.496, 2.182, 2.456], [-0.524, 3.019, 2.344], [0.702, 1.811, 3.71], [1.59, 2.8, 2.033], [-0.33, -0.76, -0.114], [-0.729, -1.595, -1.122], [-0.254, -1.169, -2.429], [-1.082, -0.357, -3.071], [-2.207, -0.985, -3.449], [-1.483, 0.706, -2.306], [-0.512, 0.067, -4.163], [1.294, -0.39, 2.575], [2.101, 0.549, 1.306], [-0.797, 0.089, 0.034], [-0.183, -2.566, -1.034], [-1.79, -1.775, -1.174]],
 "relaxed_positions": [[1.555, -1.909, 0.434], [0.826, -0.953, 0.588], [1.197, 0.1, 1.61], [0.197, 1.125, 1.641], [0.486, 2.174, 2.431], [-0.527, 3.015, 2.382], [0.68, 1.81, 3.7], [1.59, 2.812, 2.037], [-0.338, -0.755, -0.086], [-0.718, -1.628, -1.141], [-0.249, -1.169, -2.423], [-1.091, -0.356, -3.07], [-2.218, -0.977, -3.44], [-1.474, 0.69, -2.317], [-0.495, 0.102, -4.15], [1.277, -0.38, 2.582], [2.161, 0.518, 1.327], [-0.834, 0.109, 0.056], [-0.229, -2.582, -0.989], [-1.798, -1.741, -1.173]],
 "forces": [[0.153, 0.039, 0.404], [0.244, -0.8, -1.146], [-1.785, -0.051, -0.609], [-0.69, 0.201, 0.808], [-0.175, -0.511, -1.429], [0.249, -0.251, 0.555], [-0.312, 0.185, 0.092], [0.427, 0.447, 0.223], [0.787, 0.808, 1.759], [1.136, -2.576, -1.424], [0.014, 0.289, 0.244], [-0.736, -0.042, 0.171], [-0.25, 0.079, 0.25], [0.322, -0.56, -0.542], [0.413, 0.6, -0.291], [0.206, -0.155, 0.765], [1.721, 0.211, -0.344], [-0.748, 1.086, 0.15], [-0.651, 0.791, 0.287], [-0.325, 0.211, 0.078]],
 "work": [[0.0], [0.024], [0.024], [0.016], [0.021], [0.011], [0.003], [0.003], [0.023], [0.062], [0.001], [0.003], [0.003], [0.009], [0.012], [0.0], [0.045], [0.026], [0.015], [0.005]]}

Sum of the work: 0.305 eV. Energy above the relaxed shape: 0.304 eV

# OCC[C@@H]1CC[C@@H]1C1CC1

{"atoms": ["O", "C", "C", "C", "C", "C", "C", "C", "C", "C", "H", "H", "H", "H", "H", "H", "H", "H", "H", "H", "H", "H", "H", "H", "H", "H"],
 "positions": [[-1.89, 2.718, 0.573], [-1.197, 1.733, 1.329], [-1.494, 0.319, 0.861], [-1.053, 0.063, -0.564], [-1.323, -1.316, -1.201], [0.029, -1.191, -1.936], [0.459, -0.13, -0.894], [1.282, -0.715, 0.217], [2.123, 0.177, 1.085], [2.777, -0.735, 0.081], [-2.83, 2.594, 0.721], [-0.14, 1.956, 1.195], [-1.398, 1.824, 2.266], [-1.006, -0.385, 1.539], [-2.571, 0.135, 0.946], [-1.453, 0.846, -1.21], [-2.223, -1.426, -1.803], [-1.301, -2.111, -0.454], [-0.095, -0.757, -2.928], [0.652, -2.081, -2.01], [0.97, 0.751, -1.29], [0.851, -1.579, 0.71], [2.119, 1.234, 0.86], [2.225, -0.065, 2.132], [3.2, -0.281, -0.803], [3.315, -1.594, 0.454]],
 "relaxed_positions": [[-1.89, 2.718, 0.573], [-1.197, 1.733, 1.329], [-1.494, 0.319, 0.861], [-1.053, 0.063, -0.564], [-1.323, -1.316, -1.201], [0.029, -1.191, -1.936], [0.459, -0.13, -0.894], [1.282, -0.715, 0.217], [2.123, 0.177, 1.085], [2.777, -0.735, 0.081], [-2.83, 2.594, 0.721], [-0.14, 1.956, 1.195], [-1.426, 1.838, 2.394], [-1.006, -0.385, 1.539], [-2.571, 0.135, 0.946], [-1.453, 0.846, -1.21], [-2.223, -1.426, -1.803], [-1.301, -2.111, -0.454], [-0.095, -0.757, -2.928], [0.652, -2.081, -2.01], [0.97, 0.751, -1.29], [0.851, -1.579, 0.71], [2.119, 1.234, 0.86], [2.225, -0.065, 2.132], [3.2, -0.281, -0.803], [3.315, -1.594, 0.454]],
 "forces": [[-0.102, 0.089, -0.102], [1.38, -0.637, -5.698], [0.057, -0.02, -0.112], [-0.01, -0.034, 0.036], [-0.002, -0.024, -0.009], [-0.014, -0.022, -0.026], [0.0, 0.035, 0.007], [0.019, 0.004, 0.026], [0.004, -0.007, -0.029], [-0.005, -0.003, 0.023], [0.03, 0.014, -0.009], [0.015, -0.028, -0.102], [-1.354, 0.61, 6.01], [0.003, -0.002, 0.004], [-0.018, 0.007, -0.003], [0.001, 0.005, -0.004], [-0.008, -0.006, -0.005], [0.005, 0.023, -0.004], [0.002, 0.003, 0.008], [0.005, -0.001, 0.0], [0.003, -0.004, 0.002], [0.0, -0.003, -0.007], [-0.003, -0.006, 0.005], [-0.002, 0.002, 0.002], [-0.002, -0.001, -0.008], [-0.002, 0.009, -0.009]],
 "work": [[0.0], [0.0], [0.0], [0.0], [0.0], [0.0], [0.0], [0.0], [0.0], [0.0], [0.0], [0.0], [0.408], [0.0], [0.0], [0.0], [0.0], [0.0], [0.0], [0.0], [0.0], [0.0], [0.0], [0.0], [0.0], [0.0]]}

Sum of the work: 0.408 eV. Energy above the relaxed shape: 0.356 eV